Conformers, computed (isolated molecules, atoms numbered as in the SMILES, hydrogens last, ±0.1 kcal/mol)

CC[C@@H]1CCS[C@@H]2C[C@@H](S(=O)(=O)N[C@@H]3C[C@@H](B(O)O)N3)NC[C@H]12

| conformer | shape | energy above the lowest (kcal/mol) |
| --- | --- | --- |
| 1 | C1-C2-C3-C4 -178°; C8-C9-S10-O11 -58°; C9-S10-N13-C14 -85°; S10-N13-C14-C15 -171°; C15-C16-B17-O18 90°; C2 on C3 equatorial; C8 on C7 equatorial; C22 on C23 axial; S6 on C7 axial; S10 on C9 equatorial; C3 on C23 equatorial; hydrogen bond O18-H···N20 2.17 Å; hydrogen bond N20-H···N21 2.22 Å | 0.00 |
| 2 | C1-C2-C3-C4 -71°; C8-C9-S10-O11 -60°; C9-S10-N13-C14 70°; S10-N13-C14-C15 175°; C15-C16-B17-O18 91°; C2 on C3 equatorial; C8 on C7 equatorial; C22 on C23 axial; S6 on C7 axial; S10 on C9 equatorial; C3 on C23 equatorial; hydrogen bond O18-H···N20 2.19 Å; hydrogen bond N20-H···O11 2.29 Å | 0.56 |
| 3 | C1-C2-C3-C4 -174°; C8-C9-S10-O11 47°; C9-S10-N13-C14 -62°; S10-N13-C14-C15 -163°; C15-C16-B17-O18 91° | 7.77 |
| 4 | C1-C2-C3-C4 -71°; C8-C9-S10-O11 63°; C9-S10-N13-C14 104°; S10-N13-C14-C15 167°; C15-C16-B17-O18 1°; C2 on C3 equatorial; C8 on C7 equatorial; C22 on C23 axial; S6 on C7 axial; S10 on C9 equatorial; C3 on C23 equatorial | 11.61 |

CC[C@@H]1CCS[C@@H]2C[C@@H](S(=O)(=O)N[C@H]3C[C@@H](B(O)O)N3)NC[C@H]12

| conformer | shape | energy above the lowest (kcal/mol) |
| --- | --- | --- |
| 1 | C1-C2-C3-C4 -72°; C8-C9-S10-O11 -54°; C9-S10-N13-C14 81°; S10-N13-C14-C15 164°; C15-C16-B17-O18 68°; C2 on C3 equatorial; C8 on C7 equatorial; C22 on C23 axial; S6 on C7 axial; S10 on C9 equatorial; C3 on C23 equatorial; hydrogen bond N13-H···O18 2.16 Å | 0.00 |
| 2 | C1-C2-C3-C4 -178°; C8-C9-S10-O11 63°; C9-S10-N13-C14 70°; S10-N13-C14-C15 170°; C15-C16-B17-O18 -97°; C2 on C3 equatorial; C8 on C7 equatorial; C22 on C23 axial; S6 on C7 axial; S10 on C9 equatorial; C3 on C23 equatorial; hydrogen bond N21-H···O19 2.26 Å | 2.91 |
| 3 | C1-C2-C3-C4 -70°; C8-C9-S10-O11 -53°; C9-S10-N13-C14 79°; S10-N13-C14-C15 163°; C15-C16-B17-O18 73°; C2 on C3 equatorial; C8 on C7 equatorial; C22 on C23 axial; S6 on C7 axial; S10 on C9 equatorial; C3 on C23 equatorial; hydrogen bond N13-H···O18 2.20 Å | 3.16 |
| 4 | C1-C2-C3-C4 -71°; C8-C9-S10-O11 52°; C9-S10-N13-C14 -108°; S10-N13-C14-C15 178°; C15-C16-B17-O18 -116°; C2 on C3 equatorial; C8 on C7 equatorial; C22 on C23 axial; S6 on C7 axial; S10 on C9 equatorial; C3 on C23 equatorial; hydrogen bond N13-H···O19 2.07 Å | 3.62 |
| 5 | C1-C2-C3-C4 -70°; C8-C9-S10-O11 171°; C9-S10-N13-C14 -110°; S10-N13-C14-C15 76°; C15-C16-B17-O18 61°; C2 on C3 equatorial; C8 on C7 equatorial; C22 on C23 axial; S6 on C7 axial; S10 on C9 equatorial; C3 on C23 equatorial | 6.97 |

CC[C@@H]1CCS[C@@H]2C[C@H](S(=O)(=O)N[C@@H]3C[C@H](B(O)O)N3)NC[C@H]12

| conformer | shape | energy above the lowest (kcal/mol) |
| --- | --- | --- |
| 1 | C1-C2-C3-C4 -176°; C8-C9-S10-O11 64°; C9-S10-N13-C14 -60°; S10-N13-C14-C15 -174°; C15-C16-B17-O18 92° | 0.00 |
| 2 | C1-C2-C3-C4 -175°; C8-C9-S10-O11 -62°; C9-S10-N13-C14 -96°; S10-N13-C14-C15 -125°; C15-C16-B17-O18 40° | 6.45 |
| 3 | C1-C2-C3-C4 -66°; C8-C9-S10-O11 -176°; C9-S10-N13-C14 70°; S10-N13-C14-C15 -99°; C15-C16-B17-O18 103°; hydrogen bond N13-H···O19 2.13 Å | 7.00 |
| 4 | C1-C2-C3-C4 -175°; C8-C9-S10-O11 -51°; C9-S10-N13-C14 73°; S10-N13-C14-C15 63°; C15-C16-B17-O18 53° | 7.95 |